**Heart of single atoms of Be and O, Be10O10, computed**

Start (Å):
O (-0.06, 1.79, -0.11); Be (0.68, 3.37, -0.09); O (2.32, 4.27, 0.15); Be (3.98, 4.25, 0.03); O (5.30, 3.00, -0.08); Be (5.76, 1.25, -0.03); O (5.20, -0.26, -0.11); Be (4.08, -1.67, -0.06); O (2.73, -2.95, -0.07); Be (1.47, -4.06, 0.06); O (0.34, -5.45, -0.01); Be (-1.60, -4.06, -0.02); O (-2.82, -2.89, 0.03); Be (-4.06, -1.68, 0.04); O (-5.20, -0.28, 0.07); Be (-5.75, 1.30, -0.03); O (-5.31, 3.01, 0.20); Be (-3.99, 4.08, -0.06); O (-2.27, 4.18, -0.09); Be (-0.71, 3.41, 0.09)

Relaxed: Be10O10
Energy released: 771 kcal/mol, ±2%